Computed isomers of C15H26F3PS (isolated molecules, 298.15 K, ±0.013 eV)

{"isomer": "C[C@@H]1CSC[C@@H](C(F)(F)F)[C@]2(P(C)C)CCCC[C@H]2C1", "delta_h_relative_to_the_lowest_isomer_listed_ev": 0.135}
{"isomer": "C[C@@H]1CSC[C@H](C(F)(F)F)[C@@]2(P(C)C)CCCC[C@H]2C1", "delta_h_relative_to_the_lowest_isomer_listed_ev": 0.097}
{"isomer": "C[C@@H]1CSC[C@H](C(F)(F)F)[C@@]2(P(C)C)CCCC[C@@H]2C1", "delta_h_relative_to_the_lowest_isomer_listed_ev": 0.078}
{"isomer": "C[C@@H]1CSC[C@@H](C(F)(F)F)[C@]2(P(C)C)CCCC[C@@H]2C1", "delta_h_relative_to_the_lowest_isomer_listed_ev": 0.000}